## Isomers, computed (gas phase, 298.15 K)

### C15H15NO2 (±1.2 kJ/mol)

isomer,relative enthalpy (kJ/mol)
Nc1ccc(/C=C\[C@@H](O)Oc2ccccc2)cc1,6.2
Nc1ccc(/C=C/[C@@H](O)Oc2ccccc2)cc1,0.0

### C7H12F2O (±0.8 kJ/mol)

isomer,relative enthalpy (kJ/mol)
CC(C)/C=C\OCC(F)F,2.6
CC(C)/C=C/OCC(F)F,0.0

### C12H13NO (±1 kJ/mol)

isomer,relative enthalpy (kJ/mol)
C=C/C=C\[C@@H](C=O)c1ccc(N)cc1,3.8
C=C/C=C/[C@@H](C=O)c1ccc(N)cc1,0.0

### C12H18O2 (±1 kJ/mol)

isomer,relative enthalpy (kJ/mol)
C=C[C@@H]1CC[C@H](C(=O)OC)[C@H](C=C)C1,9.7
C=C[C@@H]1CC[C@H](C(=O)OC)[C@@H](C=C)C1,7.2
C=C[C@@H]1CC[C@@H](C(=O)OC)[C@@H](C=C)C1,7.0
C=C[C@@H]1CC[C@@H](C(=O)OC)[C@H](C=C)C1,0.0

### C9H7F3N4OS (±3 kJ/mol)

isomer,relative enthalpy (kJ/mol)
CN(c1nnsn1)c1cc(O)ccc1C(F)(F)F,106.0
NCc1ncnc(Oc2cscn2)c1C(F)(F)F,78.9
Nc1c[nH]cc1C(=O)c1sncc1NC(F)(F)F,18.0
O=C(Nc1ccc[nH]1)[C@@H](c1cnsn1)C(F)(F)F,0.0

### C18H17F2N3O (±1.4 kJ/mol)

isomer,relative enthalpy (kJ/mol)
NC[C@@H]1CCc2cc(C#Cc3ccnnc3)cc(O)c2[C@@H]1C(F)F,7.1
NC[C@@H]1CCc2cc(C#Cc3ccnnc3)cc(O)c2[C@H]1C(F)F,0.0